Isomers, computed (isolated molecules, 298.15 K, machine-learned potential, ±0.01 eV)

**C13H12O2**

isomer	relative enthalpy (eV)
C#CC/C(O)=C/C(=O)Cc1ccccc1	0.000
C#CC/C(O)=C\C(=O)Cc1ccccc1	0.367

**C14H13NO2**

isomer	relative enthalpy (eV)
C=CC[C@H]1C(=O)OC[C@@H]1c1ccc(C#N)cc1	0.000
C=CC[C@H]1C(=O)OC[C@H]1c1ccc(C#N)cc1	0.031

**C7H12O2**

isomer	relative enthalpy (eV)
C=CC[C@H](O)C[C@H]1CO1	0.000
C=CC[C@H](O)C[C@@H]1CO1	0.002

**C8H12ClNO**

isomer	relative enthalpy (eV)
CC#CC/N=C(\CCCl)OC	0.000
CC#CC/N=C(/CCCl)OC	0.201